Calculated conformers of CP(C)c1ccccc1S(N)(=O)=O (gas phase, atoms numbered as in the SMILES, hydrogens last, machine-learned potential, ±0.004 eV)

| conformer | shape | energy above the lowest (eV) |
| --- | --- | --- |
| 1 | C1-P2-C4-C5 14°; C8-C9-S10-N11 -116°; C9-S10-N11-H24 68° | 0.000 |
| 2 | C1-P2-C4-C5 86°; C8-C9-S10-N11 -14°; C9-S10-N11-H24 123° | 0.235 |
| 3 | C1-P2-C4-C5 -107°; C8-C9-S10-N11 -106°; C9-S10-N11-H24 116° | 0.320 |